Binding of pairs of molecules (calculated, gas phase, best geometry found, against the relaxed molecules far apart, from a machine-learned potential, ±0.1 kcal/mol):

pair: interaction energy (kcal/mol)
C[C@@H](CN)CF with methane (C): -1.5
dimethyl ether (COC) with fluorobenzene (Fc1ccccc1): -3.5
O=CF with N-methylacetamide (CNC(C)=O): -6.6
F[C@@H](Cl)Br with uracil (O=c1cc[nH]c(=O)[nH]1): -7.3
N#C[C@@H](N)CS with pyrrole (c1cc[nH]c1): -7.4
CP(C)[SiH2]CBr with formamide (NC=O): -8.2
CP(C)C(Cl)Cl with formamide (NC=O): -8.3
hydroxide ([OH-]) with tetrahydrofuran (C1CCOC1): -16.2

21
C[C@@H](CN)CF and C, interaction energy -1.5 kcal/mol
C -1.44 0.48 -1.43
C -0.17 0.69 -0.62
C 0.77 -0.51 -0.75
N 1.87 -0.40 0.20
C 0.53 1.97 -1.03
F 0.83 1.93 -2.39
H -1.22 0.36 -2.48
H -2.12 1.32 -1.32
H -1.97 -0.42 -1.09
H -0.42 0.80 0.44
H 0.19 -1.43 -0.64
H 1.19 -0.51 -1.76
H 1.55 -0.64 1.13
H 2.61 -1.06 -0.03
H 1.47 2.08 -0.49
H -0.11 2.83 -0.86
C -0.71 -1.50 2.62
H -0.83 -1.77 1.58
H 0.22 -1.91 3.00
H -0.70 -0.42 2.72
H -1.54 -1.90 3.20

21
COC and Fc1ccccc1, interaction energy -3.5 kcal/mol
C 2.87 0.29 -0.02
O 2.37 -0.73 -0.86
C 2.45 -1.99 -0.23
H 2.77 1.23 -0.56
H 2.30 0.35 0.91
H 3.92 0.12 0.22
H 2.03 -2.72 -0.91
H 1.88 -2.00 0.70
H 3.49 -2.24 -0.02
F -0.16 -0.51 1.63
C -1.09 0.07 0.84
C -0.80 0.24 -0.50
C -1.77 0.84 -1.30
C -2.98 1.25 -0.76
C -3.24 1.06 0.59
C -2.28 0.46 1.41
H 0.15 -0.09 -0.89
H -1.57 0.98 -2.35
H -3.72 1.72 -1.39
H -4.18 1.37 1.02
H -2.45 0.30 2.47

16
O=CF and CNC(C)=O, interaction energy -6.6 kcal/mol
O -1.62 3.00 -0.60
C -1.75 2.20 -1.47
F -2.47 2.47 -2.57
H -1.34 1.19 -1.51
C 0.81 1.07 1.01
N 0.87 -0.37 0.99
C 0.28 -1.08 0.01
C 0.43 -2.58 0.07
O -0.34 -0.54 -0.90
H -0.22 1.42 1.04
H 1.33 1.43 1.89
H 1.27 1.49 0.12
H 1.38 -0.86 1.70
H 1.03 -2.90 -0.78
H -0.55 -3.03 -0.02
H 0.90 -2.92 0.99